# Computed geometry (gas phase, Å, at the energy minimum)

## CC(C)(C)[C@H]1N[C@@H]1Cl, C6H12ClN

20
CC(C)(C)[C@H]1N[C@@H]1Cl C6H12ClN
H -0.535 0.518 -1.737
C -0.203 0.727 -0.725
C 0.604 1.951 -0.599
H -1.386 -1.999 0.964
Cl 0.979 2.858 -2.058
H -2.086 -0.377 0.869
C -1.442 -1.094 0.358
H 1.603 0.163 1.394
N -0.758 1.951 -0.106
H 0.955 -2.412 -0.008
C 0.568 -0.162 1.500
C -0.050 -0.503 0.148
H -1.905 -1.354 -0.596
H -1.361 2.436 -0.760
H 0.565 -1.047 2.138
C 0.838 -1.499 -0.593
H 0.003 0.624 1.998
H 0.404 -1.771 -1.557
H 1.829 -1.081 -0.772
H 1.380 2.070 0.140

Rotational constants (GHz): 3.242, 0.930, 0.881

## O/N=C\O/N=C/CN[C@]1(NB(O)O)CCCOCC1, C9H19BN4O5

38
O/N=C\O/N=C/CN[C@]1(NB(O)O)CCCOCC1 C9H19BN4O5
H 2.170 1.613 1.069
C 0.360 0.579 0.539
N -0.306 1.047 -1.751
O -2.244 0.416 -3.105
C -1.437 2.989 0.495
N 1.140 -2.818 0.104
O -0.839 2.878 1.776
H 0.051 -1.472 -1.695
C 1.161 1.867 0.739
H 0.622 1.430 -1.763
O 2.559 -4.795 3.187
H -0.713 -2.856 0.983
C -0.817 0.667 -0.449
C 2.824 -3.825 1.224
H -0.756 3.450 -0.226
H -2.465 1.185 0.852
H 3.147 -5.250 3.793
C -1.917 1.632 0.019
H 1.287 2.388 -0.212
H 3.369 -3.494 0.355
H -2.294 3.652 0.607
H 0.840 2.495 2.777
H 0.990 3.824 1.623
H -2.064 -0.823 0.219
H 1.035 -0.190 0.165
H -2.619 1.760 -0.808
C -0.723 -1.793 -1.000
N 3.434 -4.449 2.145
H -2.430 -0.066 -2.283
O 1.500 -3.543 1.264
H -1.376 -2.484 -1.537
C -0.101 -2.541 0.140
B -1.023 1.017 -2.982
C 0.573 2.822 1.773
H -0.964 1.479 -4.857
H -0.024 0.231 1.502
O -0.432 1.605 -4.071
N -1.518 -0.630 -0.611

Rotational constants (GHz): 0.498, 0.182, 0.151

## O/N=C\O/N=C\CN[C@]1(NB(O)O)CCCOCC1, C9H19BN4O5

38
O/N=C\O/N=C\CN[C@]1(NB(O)O)CCCOCC1 C9H19BN4O5
H 0.521 0.849 -0.336
O 2.493 0.225 -1.616
O 1.778 -2.059 -1.217
C -1.651 0.282 0.607
C -2.236 0.977 -0.623
C -1.164 -1.996 -0.420
H 2.718 -1.464 2.219
O 2.276 1.572 1.319
N -0.014 -1.331 1.565
C -0.577 -0.786 0.308
H 0.449 0.635 2.308
H -3.540 0.580 -2.292
H -0.342 -2.647 -0.706
H 4.099 2.250 0.579
H -1.191 1.041 1.243
O 1.145 3.457 0.135
H -2.221 -2.601 -2.176
H -0.769 -1.717 2.115
H 0.916 4.226 -0.390
C 3.037 2.432 0.613
O -3.291 -1.174 -1.230
C 2.225 -0.515 2.045
H -1.791 -2.548 0.285
H 3.274 -0.147 -2.020
C -2.026 -1.680 -1.627
H 2.568 -2.311 -1.692
N 2.550 3.435 0.004
C -3.407 0.234 -1.260
H -4.326 0.447 -0.716
N 0.473 -0.152 -0.459
H 0.659 -0.708 3.422
N 3.001 0.375 1.563
B 1.605 -0.699 -1.106
H -2.447 -0.189 1.188
C 0.765 -0.404 2.380
H -1.521 -0.989 -2.308
H -1.444 1.131 -1.356
H -2.594 1.971 -0.348

Rotational constants (GHz): 0.545, 0.273, 0.246

## CC(C)[C@H]1CC[C@H](F)[C@H](C(F)(F)F)C1, C10H16F4

30
CC(C)[C@H]1CC[C@H](F)[C@H](C(F)(F)F)C1 C10H16F4
H 1.133 -0.492 0.672
C 0.589 2.697 -0.583
H -2.126 -0.458 2.515
C 2.535 1.151 -0.853
H 3.094 0.314 -0.434
H -0.716 -1.458 2.186
F -2.779 -2.346 0.848
H 1.252 3.556 -0.679
C -2.051 -1.207 0.532
C -0.278 -0.223 -0.915
F -1.013 -3.842 -0.579
H -0.260 3.005 0.027
H 2.217 0.874 -1.858
H 0.410 -0.422 -1.734
C -1.361 -0.684 1.772
C -0.271 -2.736 -0.506
H -1.231 1.362 1.125
H -0.969 0.548 -1.263
H -0.033 0.921 2.328
C 0.460 0.296 0.321
H 3.216 1.997 -0.949
C -1.116 -1.481 -0.645
H -2.772 -0.462 0.187
H 0.221 2.459 -1.582
H 1.737 1.844 0.995
F 0.625 -2.809 -1.504
C 1.344 1.519 0.026
H -1.732 -1.686 -1.522
C -0.549 0.565 1.435
F 0.425 -2.805 0.637

Rotational constants (GHz): 1.040, 0.492, 0.391